Effects of one substituent, computed (gas phase, 298.15 K, ±1.9 kJ/mol)

Bond dissociation enthalpy

| substituent | molecule | product | bond dissociation enthalpy (kJ/mol) |
| --- | --- | --- | --- |
| acetoxy | CC(=O)NC[SiH2]OC(C)=O | CC(=O)N[CH][SiH2]OC(C)=O + [H] | 358.1 |
| methoxycarbonyl | COC(=O)[SiH2]CNC(C)=O | COC(=O)[SiH2][CH]NC(C)=O + [H] | 363.1 |
| 2-hydroxyethyl | CC(=O)NC[SiH2]CCO | CC(=O)N[CH][SiH2]CCO + [H] | 363.8 |
| methoxymethyl | COC[SiH2]CNC(C)=O | COC[SiH2][CH]NC(C)=O + [H] | 364.1 |
| mercapto | CC(=O)NC[SiH2]S | CC(=O)N[CH][SiH2]S + [H] | 365.1 |
| methylthio | CS[SiH2]CNC(C)=O | CS[SiH2][CH]NC(C)=O + [H] | 366.5 |
| H | CC(=O)NC[SiH3] | CC(=O)N[CH][SiH3] + [H] | 367.8 |
| vinyl | C=C[SiH2]CNC(C)=O | C=C[SiH2][CH]NC(C)=O + [H] | 371.6 |
| hydroxymethyl | CC(=O)NC[SiH2]CO | CC(=O)N[CH][SiH2]CO + [H] | 376.1 |

| substituent | molecule | product | bond dissociation enthalpy (kJ/mol) |
| --- | --- | --- | --- |
| bromo | OCCBr | O[CH]CBr + [H] | 384.8 |
| methylsulfonyl | CS(=O)(=O)CCO | CS(=O)(=O)C[CH]O + [H] | 385.8 |
| 2-oxopropyl | CC(=O)CCCO | CC(=O)CC[CH]O + [H] | 388.2 |
| aminomethyl | NCCCO | NCC[CH]O + [H] | 388.9 |
| dimethylamino | CN(C)CCO | CN(C)C[CH]O + [H] | 390.7 |
| hydroxymethyl | OCCCO | O[CH]CCO + [H] | 391.1 |
| methoxymethyl | COCCCO | COCC[CH]O + [H] | 391.2 |
| amino | NCCO (ethanolamine) | NC[CH]O + [H] | 392.3 |
| carbamoyl | NC(=O)CCO | NC(=O)C[CH]O + [H] | 393.9 |
| propargyl | C#CCCCO | C#CCC[CH]O + [H] | 394.3 |
| isopropenyl | C=C(C)CCO | C=C(C)C[CH]O + [H] | 394.7 |
| cyclopropyl | OCCC1CC1 ((2-hydroxyethyl)cyclopropane) | O[CH]CC1CC1 + [H] | 395.8 |
| H | CCO (ethanol) | C[CH]O + [H] | 396.2 |
| cyclobutyl | OCCC1CCC1 ((2-hydroxyethyl)cyclobutane) | O[CH]CC1CCC1 + [H] | 397.4 |
| formyl | O=CCCO | O=CC[CH]O + [H] | 397.6 |
| methoxy | COCCO | COC[CH]O + [H] | 397.9 |
| 4-aminophenyl | Nc1ccc(CCO)cc1 | Nc1ccc(C[CH]O)cc1 + [H] | 398.2 |
| 4-methoxyphenyl | COc1ccc(CCO)cc1 | COc1ccc(C[CH]O)cc1 + [H] | 398.4 |
| 4-methylphenyl | Cc1ccc(CCO)cc1 | Cc1ccc(C[CH]O)cc1 + [H] | 398.9 |
| phenyl | OCCc1ccccc1 ((2-hydroxyethyl)benzene) | O[CH]Cc1ccccc1 + [H] | 399.0 |
| 4-fluorophenyl | OCCc1ccc(F)cc1 | O[CH]Cc1ccc(F)cc1 + [H] | 399.0 |
| 2-thienyl | OCCc1cccs1 (2-(2-hydroxyethyl)thiophene) | O[CH]Cc1cccs1 + [H] | 399.1 |
| 4-nitrophenyl | O=[N+]([O-])c1ccc(CCO)cc1 | O=[N+]([O-])c1ccc(C[CH]O)cc1 + [H] | 399.4 |
| 2-furyl | OCCc1ccco1 (2-(2-hydroxyethyl)furan) | O[CH]Cc1ccco1 + [H] | 399.7 |
| ethynyl | C#CCCO ((2-hydroxyethyl)acetylene) | C#CC[CH]O + [H] | 400.9 |
| 4-pyridyl | OCCc1ccncc1 | O[CH]Cc1ccncc1 + [H] | 401.0 |

Deprotonation enthalpy

| substituent | molecule | product | deprotonation enthalpy (kJ/mol) |
| --- | --- | --- | --- |
| nitro | O=C(NCC1CC1)NC[N+](=O)[O-] | O=C(N[CH-][N+](=O)[O-])NCC1CC1 | 1433.0 |
| formyl | O=CCNC(=O)NCC1CC1 | O=C[CH-]NC(=O)NCC1CC1 | 1446.6 |
| acetyl | CC(=O)CNC(=O)NCC1CC1 | CC(=O)[CH-]NC(=O)NCC1CC1 | 1479.2 |
| cyano | N#CCNC(=O)NCC1CC1 | N#C[CH-]NC(=O)NCC1CC1 | 1487.0 |
| methylsulfonyl | CS(=O)(=O)CNC(=O)NCC1CC1 | CS(=O)(=O)[CH-]NC(=O)NCC1CC1 | 1488.5 |
| methoxycarbonyl | COC(=O)CNC(=O)NCC1CC1 | COC(=O)[CH-]NC(=O)NCC1CC1 | 1489.3 |
| carbamoyl | NC(=O)CNC(=O)NCC1CC1 | NC(=O)[CH-]NC(=O)NCC1CC1 | 1508.4 |
| carboxy | O=C(O)CNC(=O)NCC1CC1 | O=C(O)[CH-]NC(=O)NCC1CC1 | 1511.6 |